# Proton affinities, computed (gas phase, 298.15 K, ±2 kJ/mol)

## CC(=O)C1CCCC(S)C1

ion formed: atom | proton affinity (kJ/mol)
- CC(=[OH+])C1CCCC(S)C1: O | 838.9
- CC(=O)C1CCCC([SH2+])C1: S | 824.3

## CC(=O)NC1CCCC(C#N)C1

- CC(=[OH+])NC1CCCC(C#N)C1: O | 914.4
- CC(=O)NC1CCCC(C#[NH+])C1: N | 823.1

## CC(=O)NC1CCCC(C(C)=O)C1

- CC(=O)C1CCCC(NC(C)=[OH+])C1: O | 955.0

## CC(=O)NC1CCCC(C(C)C)C1

- CC(=[OH+])NC1CCCC(C(C)C)C1: O | 916.7